Conformers (computed, isolated molecules, atoms numbered as in the SMILES, hydrogens last, from a machine-learned potential, ±0.4 kJ/mol):

C=C[C@@H](OC/C=C/c1ccco1)[Si](C)(C)C

conformer: shape | energy above the lowest (kJ/mol)
1: C1-C2-C3-O4 -14°; C2-C3-O4-C5 -80°; C3-O4-C5-C6 -74°; O4-C5-C6-C7 119°; C6-C7-C8-C9 179° | 0.00
2: C1-C2-C3-O4 -15°; C2-C3-O4-C5 -79°; C3-O4-C5-C6 173°; O4-C5-C6-C7 -3°; C6-C7-C8-C9 -180° | 0.36
3: C1-C2-C3-O4 135°; C2-C3-O4-C5 -70°; C3-O4-C5-C6 -81°; O4-C5-C6-C7 -10°; C6-C7-C8-C9 179° | 1.77
4: C1-C2-C3-O4 137°; C2-C3-O4-C5 -69°; C3-O4-C5-C6 177°; O4-C5-C6-C7 -1°; C6-C7-C8-C9 -180° | 2.64
5: C1-C2-C3-O4 -15°; C2-C3-O4-C5 -79°; C3-O4-C5-C6 175°; O4-C5-C6-C7 -125°; C6-C7-C8-C9 180° | 3.20

C=C[C@@H](OC/C=C/c1ccco1)c1ccco1

1: C1-C2-C3-O4 122°; C2-C3-O4-C5 -180°; C3-O4-C5-C6 64°; O4-C5-C6-C7 -122°; C6-C7-C8-C9 180° | 0.00
2: C1-C2-C3-O4 119°; C2-C3-O4-C5 -79°; C3-O4-C5-C6 -81°; O4-C5-C6-C7 -9°; C6-C7-C8-C9 -179° | 1.30
3: C1-C2-C3-O4 -5°; C2-C3-O4-C5 -177°; C3-O4-C5-C6 175°; O4-C5-C6-C7 -1°; C6-C7-C8-C9 -180° | 1.96
4: C1-C2-C3-O4 -4°; C2-C3-O4-C5 -88°; C3-O4-C5-C6 -81°; O4-C5-C6-C7 -6°; C6-C7-C8-C9 -180° | 4.36
5: C1-C2-C3-O4 10°; C2-C3-O4-C5 80°; C3-O4-C5-C6 -168°; O4-C5-C6-C7 122°; C6-C7-C8-C9 178° | 9.73

C=C[C@@H](OC/C=C\c1ccco1)c1ccco1

1: C1-C2-C3-O4 0°; C2-C3-O4-C5 -175°; C3-O4-C5-C6 169°; O4-C5-C6-C7 86°; C6-C7-C8-C9 -24° | 0.00
2: C1-C2-C3-O4 122°; C2-C3-O4-C5 -173°; C3-O4-C5-C6 170°; O4-C5-C6-C7 90°; C6-C7-C8-C9 -26° | 1.15
3: C1-C2-C3-O4 -1°; C2-C3-O4-C5 -177°; C3-O4-C5-C6 173°; O4-C5-C6-C7 -178°; C6-C7-C8-C9 -4° | 2.39
4: C1-C2-C3-O4 121°; C2-C3-O4-C5 178°; C3-O4-C5-C6 171°; O4-C5-C6-C7 169°; C6-C7-C8-C9 7° | 2.51
5: C1-C2-C3-O4 7°; C2-C3-O4-C5 80°; C3-O4-C5-C6 -169°; O4-C5-C6-C7 169°; C6-C7-C8-C9 10° | 3.22

C=C[C@@H](OC/C=C/c1cccs1)C(F)F

1: C1-C2-C3-O4 3°; C2-C3-O4-C5 -138°; C3-O4-C5-C6 68°; O4-C5-C6-C7 -122°; C6-C7-C8-C9 180° | 0.00
2: C1-C2-C3-O4 125°; C2-C3-O4-C5 -66°; C3-O4-C5-C6 -65°; O4-C5-C6-C7 119°; C6-C7-C8-C9 176° | 0.19
3: C1-C2-C3-O4 -7°; C2-C3-O4-C5 -85°; C3-O4-C5-C6 -74°; O4-C5-C6-C7 120°; C6-C7-C8-C9 -180° | 4.25
4: C1-C2-C3-O4 130°; C2-C3-O4-C5 -144°; C3-O4-C5-C6 78°; O4-C5-C6-C7 8°; C6-C7-C8-C9 -178° | 5.50
5: C1-C2-C3-O4 124°; C2-C3-O4-C5 -69°; C3-O4-C5-C6 179°; O4-C5-C6-C7 122°; C6-C7-C8-C9 176° | 5.57

C=C[C@@H](OC/C=C\c1cccs1)C(F)F

1: C1-C2-C3-O4 114°; C2-C3-O4-C5 -77°; C3-O4-C5-C6 -76°; O4-C5-C6-C7 116°; C6-C7-C8-C9 45° | 0.00
2: C1-C2-C3-O4 117°; C2-C3-O4-C5 -66°; C3-O4-C5-C6 -68°; O4-C5-C6-C7 128°; C6-C7-C8-C9 -159° | 0.49
3: C1-C2-C3-O4 -7°; C2-C3-O4-C5 -88°; C3-O4-C5-C6 -71°; O4-C5-C6-C7 141°; C6-C7-C8-C9 34° | 1.95
4: C1-C2-C3-O4 2°; C2-C3-O4-C5 -140°; C3-O4-C5-C6 70°; O4-C5-C6-C7 -128°; C6-C7-C8-C9 173° | 2.06
5: C1-C2-C3-O4 122°; C2-C3-O4-C5 -73°; C3-O4-C5-C6 -179°; O4-C5-C6-C7 158°; C6-C7-C8-C9 22° | 6.02

C=C[C@@H](OC/C=C\c1cccs1)C1CC1

1: C1-C2-C3-O4 115°; C2-C3-O4-C5 -74°; C3-O4-C5-C6 -76°; O4-C5-C6-C7 119°; C6-C7-C8-C9 42° | 0.00
2: C1-C2-C3-O4 115°; C2-C3-O4-C5 -72°; C3-O4-C5-C6 -74°; O4-C5-C6-C7 122°; C6-C7-C8-C9 40° | 0.08
3: C1-C2-C3-O4 121°; C2-C3-O4-C5 -70°; C3-O4-C5-C6 -178°; O4-C5-C6-C7 -157°; C6-C7-C8-C9 -23° | 3.49
4: C1-C2-C3-O4 -9°; C2-C3-O4-C5 -83°; C3-O4-C5-C6 -78°; O4-C5-C6-C7 123°; C6-C7-C8-C9 39° | 5.54